Calculated electron affinities of radicals (gas phase, 298.15 K, ±0.02 eV)

radical: anion | electron affinity (eV)
[CH2]S(=O)(=O)CNC(=O)C[N+](=O)[O-]: [CH2-]S(=O)(=O)CNC(=O)C[N+](=O)[O-] | 2.885
CS(=O)(=O)[CH]NC(=O)C[N+](=O)[O-]: CS(=O)(=O)[CH-]NC(=O)C[N+](=O)[O-] | 2.675
CS(=O)(=O)C[N]C(=O)C[N+](=O)[O-]: CS(=O)(=O)C[N-]C(=O)C[N+](=O)[O-] | 4.270
CC(C)[CH]C(=O)C(O)C(N)=O: CC(C)[CH-]C(=O)C(O)C(N)=O | 2.396
CC(C)CC(=O)[C](O)C(N)=O: CC(C)CC(=O)[C-](O)C(N)=O | 2.158
CC(C)CC(=O)C([O])C(N)=O: CC(C)CC(=O)C([O-])C(N)=O | 3.006
CC(C)CC(=O)C(O)C([NH])=O: CC(C)CC(=O)C(O)C([NH-])=O | 3.538
[CH2]C(=O)Oc1ccc2cc(C(=O)OC)oc2c1: [CH2-]C(=O)Oc1ccc2cc(C(=O)OC)oc2c1 | 2.415
COC(=O)[C]1CC(=O)N(C(N)=O)C1: COC(=O)[C-]1CC(=O)N(C(N)=O)C1 | 2.074
COC(=O)C1[CH]C(=O)N(C(N)=O)C1: COC(=O)C1[CH-]C(=O)N(C(N)=O)C1 | 2.421
COC(=O)C1CC(=O)N(C([NH])=O)C1: COC(=O)C1CC(=O)N(C([NH-])=O)C1 | 3.136
O=C([CH]c1ccc(C(F)(F)F)cc1)N=CB(O)O: O=C([CH-]c1ccc(C(F)(F)F)cc1)N=CB(O)O | 3.071
[O]B(O)C=NC(=O)Cc1ccc(C(F)(F)F)cc1: O=C(Cc1ccc(C(F)(F)F)cc1)N=CB([O-])O | 4.074
[CH2]S(=O)(=O)C1CCN(c2ccccc2)C1: [CH2-]S(=O)(=O)C1CCN(c2ccccc2)C1 | 2.553
CS(=O)(=O)[C]1CCN(c2ccccc2)C1: CS(=O)(=O)[C-]1CCN(c2ccccc2)C1 | 2.216
CP(C)CC([NH])(C#N)[Si](C)(C)C: CP(C)CC([NH-])(C#N)[Si](C)(C)C | 1.736
[O]c1nnc(C=O)s1: O=Cc1nnc([O-])s1 | 3.793
O=C1[CH]CC(O)CC1S: O=C1[CH-]CC(O)CC1S | 2.222
O=C1CCC(O)C[C]1S: O=C1CCC(O)C[C-]1S | 1.807
O=C1CCC(O)CC1[S]: O=C1CCC(O)CC1[S-] | 2.963